Bond dissociation enthalpies (calculated, isolated molecules, 298.15 K, machine-learned potential, ±2 kJ/mol):

OCCC=NCB(O)O

| bond | radicals formed | bond dissociation enthalpy (kJ/mol) |
| --- | --- | --- |
| C-O | hydroxyl radical, [OH] + [CH2]CC=NCB(O)O | 402 |
| C-C | [CH2]O + [CH2]C=NCB(O)O | 322 |
| C-C | [CH2]CO + [CH]=NCB(O)O | 385 |
| C-N | [N]=CCCO + [CH2]B(O)O | 304 |
| C-B | [CH2]N=CCCO + O[B]O | 388 |
| B-O | O[B]CN=CCCO + hydroxyl radical, [OH] | 630 |
| O-H | [O]CCC=NCB(O)O + hydrogen atom, [H] | 446 |
| C-H | O[CH]CC=NCB(O)O + hydrogen atom, [H] | 396 |
| C-H | OC[CH]C=NCB(O)O + hydrogen atom, [H] | 378 |
| C-H | OCC[C]=NCB(O)O + hydrogen atom, [H] | 407 |
| C-H | OCCC=N[CH]B(O)O + hydrogen atom, [H] | 354 |
| O-H | [O]B(O)CN=CCCO + hydrogen atom, [H] | 485 |

CNCC#N

| bond | radicals formed | bond dissociation enthalpy (kJ/mol) |
| --- | --- | --- |
| C-N | methyl radical, [CH3] + N#CC[NH] | 354 |
| C-N | C[NH] + [CH2]C#N | 314 |
| C-C | [CH2]NC + [C]#N | 469 |
| C-H | [CH2]NCC#N + hydrogen atom, [H] | 396 |
| N-H | C[N]CC#N + hydrogen atom, [H] | 406 |
| C-H | CN[CH]C#N + hydrogen atom, [H] | 347 |

CP(C)N1CCCC1

| bond | radicals formed | bond dissociation enthalpy (kJ/mol) |
| --- | --- | --- |
| C-P | methyl radical, [CH3] + C[P]N1CCCC1 | 289 |
| N-P | C[P]C + C1CC[N]C1 | 293 |
| C-H | [CH2]P(C)N1CCCC1 + hydrogen atom, [H] | 407 |
| C-H | CP(C)N1[CH]CCC1 + hydrogen atom, [H] | 376 |
| C-H | CP(C)N1C[CH]CC1 + hydrogen atom, [H] | 408 |

C#CCC(CO)C(N)=O

| bond | radicals formed | bond dissociation enthalpy (kJ/mol) |
| --- | --- | --- |
| C-C | [C]#C + [CH2]C(CO)C(N)=O | 526 |
| C-C | C#C[CH2] + NC(=O)[CH]CO | 314 |
| C-C | C#CC[CH]C(N)=O + [CH2]O | 355 |
| C-O | C#CCC([CH2])C(N)=O + hydroxyl radical, [OH] | 411 |
| C-C | C#CC[CH]CO + N[C]=O | 378 |
| C-N | C#CCC([C]=O)CO + amino radical, [NH2] | 426 |
| C-H | [C]#CCC(CO)C(N)=O + hydrogen atom, [H] | 557 |
| C-H | C#C[CH]C(CO)C(N)=O + hydrogen atom, [H] | 371 |
| C-H | C#CC[C](CO)C(N)=O + hydrogen atom, [H] | 400 |
| C-H | C#CCC([CH]O)C(N)=O + hydrogen atom, [H] | 395 |
| O-H | C#CCC(C[O])C(N)=O + hydrogen atom, [H] | 447 |
| N-H | C#CCC(CO)C([NH])=O + hydrogen atom, [H] | 480 |

CN(C)COC(=O)CO

| bond | radicals formed | bond dissociation enthalpy (kJ/mol) |
| --- | --- | --- |
| C-N | methyl radical, [CH3] + C[N]COC(=O)CO | 342 |
| C-N | C[N]C + [CH2]OC(=O)CO | 353 |
| C-O | [CH2]N(C)C + [O]C(=O)CO | 371 |
| C-O | CN(C)C[O] + O=[C]CO | 424 |
| C-C | CN(C)CO[C]=O + [CH2]O | 372 |
| C-O | [CH2]C(=O)OCN(C)C + hydroxyl radical, [OH] | 381 |
| C-H | [CH2]N(C)COC(=O)CO + hydrogen atom, [H] | 394 |
| C-H | CN(C)[CH]OC(=O)CO + hydrogen atom, [H] | 403 |
| C-H | CN(C)COC(=O)[CH]O + hydrogen atom, [H] | 355 |
| O-H | CN(C)COC(=O)C[O] + hydrogen atom, [H] | 459 |

CSCC(C)CC#N

| bond | radicals formed | bond dissociation enthalpy (kJ/mol) |
| --- | --- | --- |
| C-S | methyl radical, [CH3] + CC(C[S])CC#N | 307 |
| C-S | C[S] + [CH2]C(C)CC#N | 309 |
| C-C | [CH2]SC + C[CH]CC#N | 345 |
| C-C | CSC[CH]CC#N + methyl radical, [CH3] | 374 |
| C-C | C[CH]CSC + [CH2]C#N | 342 |
| C-C | [CH2]C(C)CSC + [C]#N | 512 |
| C-H | [CH2]SCC(C)CC#N + hydrogen atom, [H] | 391 |
| C-H | CS[CH]C(C)CC#N + hydrogen atom, [H] | 389 |
| C-H | CSC[C](C)CC#N + hydrogen atom, [H] | 405 |
| C-H | [CH2]C(CC#N)CSC + hydrogen atom, [H] | 428 |
| C-H | CSCC(C)[CH]C#N + hydrogen atom, [H] | 392 |

COCNC(=O)NCS

| bond | radicals formed | bond dissociation enthalpy (kJ/mol) |
| --- | --- | --- |
| C-O | methyl radical, [CH3] + [O]CNC(=O)NCS | 357 |
| C-O | methoxy radical, C[O] + [CH2]NC(=O)NCS | 353 |
| C-N | [CH2]OC + [NH]C(=O)NCS | 390 |
| C-N | COC[NH] + O=[C]NCS | 409 |
| C-N | COCN[C]=O + [NH]CS | 401 |
| C-N | COCNC([NH])=O + [CH2]S | 367 |
| C-S | [CH2]NC(=O)NCOC + sulfanyl radical, [SH] | 294 |
| C-H | [CH2]OCNC(=O)NCS + hydrogen atom, [H] | 417 |
| C-H | CO[CH]NC(=O)NCS + hydrogen atom, [H] | 403 |
| N-H | COC[N]C(=O)NCS + hydrogen atom, [H] | 442 |
| N-H | COCNC(=O)[N]CS + hydrogen atom, [H] | 431 |
| C-H | COCNC(=O)N[CH]S + hydrogen atom, [H] | 390 |
| S-H | COCNC(=O)NC[S] + hydrogen atom, [H] | 370 |

FC1CCCC(Cl)C1

| bond | radicals formed | bond dissociation enthalpy (kJ/mol) |
| --- | --- | --- |
| C-F | fluorine atom, [F] + ClC1C[CH]CCC1 | 480 |
| C-Cl | FC1C[CH]CCC1 + chlorine atom, [Cl] | 358 |
| C-H | F[C]1CCCC(Cl)C1 + hydrogen atom, [H] | 413 |
| C-H | FC1[CH]CCC(Cl)C1 + hydrogen atom, [H] | 420 |
| C-H | FC1C[CH]CC(Cl)C1 + hydrogen atom, [H] | 417 |
| C-H | FC1CC[CH]C(Cl)C1 + hydrogen atom, [H] | 413 |
| C-H | FC1CCC[C](Cl)C1 + hydrogen atom, [H] | 405 |
| C-H | FC1[CH]C(Cl)CCC1 + hydrogen atom, [H] | 419 |